## Bond dissociation enthalpy by substituent (computed, isolated molecules, 298.15 K, ±2 kJ/mol)

substituent: molecule; product; bond dissociation enthalpy (kJ/mol)
- tert-butyl: C#Cc1cnc(C(C)(C)C)nc1; C#Cc1[c]nc(C(C)(C)C)nc1 + [H]; 445.0
- dimethylamino: C#Cc1cnc(N(C)C)nc1; C#Cc1[c]nc(N(C)C)nc1 + [H]; 445.8
- phenyl: C#Cc1cnc(-c2ccccc2)nc1; C#Cc1[c]nc(-c2ccccc2)nc1 + [H]; 447.5
- vinyl: C#Cc1cnc(C=C)nc1; C#Cc1[c]nc(C=C)nc1 + [H]; 447.7
- methyl: C#Cc1cnc(C)nc1; C#Cc1[c]nc(C)nc1 + [H]; 447.8
- ethyl: C#Cc1cnc(CC)nc1; C#Cc1[c]nc(CC)nc1 + [H]; 448.0
- aminomethyl: C#Cc1cnc(CN)nc1; C#Cc1[c]nc(CN)nc1 + [H]; 448.3
- benzyl: C#Cc1cnc(Cc2ccccc2)nc1; C#Cc1[c]nc(Cc2ccccc2)nc1 + [H]; 449.1
- methoxy: C#Cc1cnc(OC)nc1; C#Cc1[c]nc(OC)nc1 + [H]; 449.7
- carbamoyl: C#Cc1cnc(C(N)=O)nc1; C#Cc1[c]nc(C(N)=O)nc1 + [H]; 450.1
- methoxycarbonyl: C#Cc1cnc(C(=O)OC)nc1; C#Cc1[c]nc(C(=O)OC)nc1 + [H]; 450.1
- H: C#Cc1cncnc1; C#Cc1[c]ncnc1 + [H]; 450.4
- ethynyl: C#Cc1cnc(C#C)nc1; C#Cc1[c]nc(C#C)nc1 + [H]; 450.7
- formyl: C#Cc1cnc(C=O)nc1; C#Cc1[c]nc(C=O)nc1 + [H]; 451.0
- acetamido: C#Cc1cnc(NC(C)=O)nc1; C#Cc1[c]nc(NC(C)=O)nc1 + [H]; 451.6
- carboxy: C#Cc1cnc(C(=O)O)nc1; C#Cc1[c]nc(C(=O)O)nc1 + [H]; 453.2
- chloro: C#Cc1cnc(Cl)nc1; C#Cc1[c]nc(Cl)nc1 + [H]; 454.0
- trifluoromethyl: C#Cc1cnc(C(F)(F)F)nc1; C#Cc1[c]nc(C(F)(F)F)nc1 + [H]; 455.0
- fluoro: C#Cc1cnc(F)nc1; C#Cc1[c]nc(F)nc1 + [H]; 456.4
- nitro: C#Cc1cnc([N+](=O)[O-])nc1; C#Cc1[c]nc([N+](=O)[O-])nc1 + [H]; 457.3

- acetyl: CC(=O)c1cccnc1S; CC(=O)c1cc[c]nc1S + [H]; 448.3
- formyl: O=Cc1cccnc1S; O=Cc1cc[c]nc1S + [H]; 449.5
- methoxycarbonyl: COC(=O)c1cccnc1S; COC(=O)c1cc[c]nc1S + [H]; 449.8
- carboxy: O=C(O)c1cccnc1S; O=C(O)c1cc[c]nc1S + [H]; 450.1
- H: 2-mercaptopyridine (Sc1ccccn1); Sc1ccc[c]n1 + [H]; 451.4
- methylsulfonyl: CS(=O)(=O)c1cccnc1S; CS(=O)(=O)c1cc[c]nc1S + [H]; 451.5
- methylthio: CSc1cccnc1S; CSc1cc[c]nc1S + [H]; 451.6
- tert-butyl: CC(C)(C)c1cccnc1S; CC(C)(C)c1cc[c]nc1S + [H]; 451.7
- ethyl: CCc1cccnc1S; CCc1cc[c]nc1S + [H]; 452.0
- vinyl: C=Cc1cccnc1S; C=Cc1cc[c]nc1S + [H]; 452.2
- cyclopropyl: Sc1ncccc1C1CC1; Sc1n[c]ccc1C1CC1 + [H]; 452.2
- ethynyl: C#Cc1cccnc1S; C#Cc1cc[c]nc1S + [H]; 452.2
- cyano: N#Cc1cccnc1S; N#Cc1cc[c]nc1S + [H]; 452.3
- methyl: Cc1cccnc1S; Cc1cc[c]nc1S + [H]; 452.6
- trifluoromethyl: FC(F)(F)c1cccnc1S; FC(F)(F)c1cc[c]nc1S + [H]; 452.8
- mercapto: Sc1cccnc1S; Sc1cc[c]nc1S + [H]; 453.1
- hydroxymethyl: OCc1cccnc1S; OCc1cc[c]nc1S + [H]; 453.3
- bromo: Sc1ncccc1Br; Sc1n[c]ccc1Br + [H]; 453.6
- acetoxy: CC(=O)Oc1cccnc1S; CC(=O)Oc1cc[c]nc1S + [H]; 454.6
- hydroxy: Oc1cccnc1S; Oc1cc[c]nc1S + [H]; 455.3

- dimethylamino: CN(C)COC(=O)NCC(=O)O; CN(C)CO[C]=O + [NH]CC(=O)O; 413.9
- methoxy: COCOC(=O)NCC(=O)O; COCO[C]=O + [NH]CC(=O)O; 416.9
- phenyl: O=C(O)CNC(=O)OCc1ccccc1; [NH]CC(=O)O + O=[C]OCc1ccccc1; 421.7
- cyclopropyl: O=C(O)CNC(=O)OCC1CC1; [NH]CC(=O)O + O=[C]OCC1CC1; 422.0
- aminomethyl: NCCOC(=O)NCC(=O)O; NCCO[C]=O + [NH]CC(=O)O; 423.0
- isopropyl: CC(C)COC(=O)NCC(=O)O; CC(C)CO[C]=O + [NH]CC(=O)O; 423.1
- vinyl: C=CCOC(=O)NCC(=O)O; C=CCO[C]=O + [NH]CC(=O)O; 423.4
- methylthio: CSCOC(=O)NCC(=O)O; CSCO[C]=O + [NH]CC(=O)O; 423.5
- H: COC(=O)NCC(=O)O; CO[C]=O + [NH]CC(=O)O; 424.9
- ethynyl: C#CCOC(=O)NCC(=O)O; C#CCO[C]=O + [NH]CC(=O)O; 426.6
- benzyl: O=C(O)CNC(=O)OCCc1ccccc1; [NH]CC(=O)O + O=[C]OCCc1ccccc1; 428.0
- chloro: O=C(O)CNC(=O)OCCl; [NH]CC(=O)O + O=[C]OCCl; 428.8
- fluoro: O=C(O)CNC(=O)OCF; [NH]CC(=O)O + O=[C]OCF; 429.5
- mercapto: O=C(O)CNC(=O)OCS; [NH]CC(=O)O + O=[C]OCS; 429.9
- acetyl: CC(=O)COC(=O)NCC(=O)O; CC(=O)CO[C]=O + [NH]CC(=O)O; 432.2
- hydroxy: O=C(O)CNC(=O)OCO; [NH]CC(=O)O + O=[C]OCO; 432.4
- trifluoromethyl: O=C(O)CNC(=O)OCC(F)(F)F; [NH]CC(=O)O + O=[C]OCC(F)(F)F; 433.0
- formyl: O=CCOC(=O)NCC(=O)O; O=[C]OCC=O + [NH]CC(=O)O; 433.1
- carboxy: O=C(O)CNC(=O)OCC(=O)O; [NH]CC(=O)O + O=[C]OCC(=O)O; 433.3
- carbamoyl: NC(=O)COC(=O)NCC(=O)O; NC(=O)CO[C]=O + [NH]CC(=O)O; 433.5